**Computed bond dissociation enthalpies of O=C(O)c1cccc2ccc(CO)cc12 (isolated molecules, 298.15 K, ±0.03 eV)**

bond  radicals formed                                        bond dissociation enthalpy (eV)
C-H   O=C(O)c1cccc2c[c]c(CO)cc12 + hydrogen atom ([H])       4.928
C-H   O=C(O)c1c[c]cc2ccc(CO)cc12 + hydrogen atom ([H])       4.914
C-H   O=C(O)c1[c]ccc2ccc(CO)cc12 + hydrogen atom ([H])       4.904
C-H   O=C(O)c1cc[c]c2ccc(CO)cc12 + hydrogen atom ([H])       4.902
C-H   O=C(O)c1cccc2[c]cc(CO)cc12 + hydrogen atom ([H])       4.901
C-H   O=C(O)c1cccc2ccc(CO)[c]c12 + hydrogen atom ([H])       4.868
O-H   [O]C(=O)c1cccc2ccc(CO)cc12 + hydrogen atom ([H])       4.700
C-O   O=[C]c1cccc2ccc(CO)cc12 + hydroxyl radical ([OH])      4.656
O-H   [O]Cc1ccc2cccc(C(=O)O)c2c1 + hydrogen atom ([H])       4.568
C-C   O=[C]O + OCc1ccc2ccc[c]c2c1                            4.545
C-C   O=C(O)c1cccc2cc[c]cc12 + [CH2]O                        4.325
C-H   O=C(O)c1cccc2ccc([CH]O)cc12 + hydrogen atom ([H])      3.557
C-O   [CH2]c1ccc2cccc(C(=O)O)c2c1 + hydroxyl radical ([OH])  3.497